**Conformers of CC(=O)[C@@]1(OC[C@@H]2CCCN[C@@H]3CCC[C@H]3C2)CC[C@H](O)C1, computed (gas phase, atoms numbered as in the SMILES, hydrogens last, ±0.4 kJ/mol)**

conformer: shape | relative energy (kJ/mol)
- 1: C1-C2-C4-O5 36°; C2-C4-O5-C6 70°; C4-O5-C6-C7 -161°; O5-C6-C7-C8 -62°; C19-C20-O21-H51 66° | 0.00
- 2: C1-C2-C4-O5 33°; C2-C4-O5-C6 -169°; C4-O5-C6-C7 -162°; O5-C6-C7-C8 61°; C19-C20-O21-H51 62° | 0.30
- 3: C1-C2-C4-O5 41°; C2-C4-O5-C6 70°; C4-O5-C6-C7 175°; O5-C6-C7-C8 -67°; C19-C20-O21-H51 63° | 6.34
- 4: C1-C2-C4-O5 37°; C2-C4-O5-C6 70°; C4-O5-C6-C7 -179°; O5-C6-C7-C8 -176°; C19-C20-O21-H51 169° | 7.90
- 5: C1-C2-C4-O5 37°; C2-C4-O5-C6 71°; C4-O5-C6-C7 -177°; O5-C6-C7-C8 67°; C19-C20-O21-H51 171° | 12.29